# Calculated deprotonation enthalpies (gas phase, 298.15 K, ±0.02 eV)

## COC(=O)CNC(=O)CC(F)(F)F

| ion formed | atom | deprotonation enthalpy (eV) |
| --- | --- | --- |
| COC(=O)C[N-]C(=O)CC(F)(F)F | N | 15.026 |
| COC(=O)[CH-]NC(=O)CC(F)(F)F | C | 15.277 |
| COC(=O)CNC(=O)[CH-]C(F)(F)F | C | 15.373 |

## COCCC(=O)C(=O)CCCl

| ion formed | atom | deprotonation enthalpy (eV) |
| --- | --- | --- |
| COCCC(=O)C(=O)[CH-]CCl | C | 14.818 |
| COC[CH-]C(=O)C(=O)CCCl | C | 15.012 |

## CN=C(Cc1ccc(N)cc1)P(C)C

| ion formed | atom | deprotonation enthalpy (eV) |
| --- | --- | --- |
| CN=C(Cc1ccc([NH-])cc1)P(C)C | N | 15.701 |

## COC(O)(CCF)c1ccc([N+](=O)[O-])cc1

| ion formed | atom | deprotonation enthalpy (eV) |
| --- | --- | --- |
| COC([O-])(CCF)c1ccc([N+](=O)[O-])cc1 | O | 14.895 |

## C=CC1C=CC(C(=O)OC)C=C1

| ion formed | atom | deprotonation enthalpy (eV) |
| --- | --- | --- |
| C=CC1C=C[C-](C(=O)OC)C=C1 | C | 14.910 |